Bond lengths and angles, calculated (isolated molecules, atoms numbered as in the SMILES, hydrogens last)

O/N=C/c1cncc([C@@H](/C=N/c2nc3nncnc3s2)NO)n1

bond	length (Å)
O1-N2	1.387
N2=C3	1.277
C3-C4	1.464
C4:C5	1.401
C5:N6	1.327
N6:C7	1.336
C7:C8	1.389
C8-C9	1.508
C9-C10	1.504
C10=N11	1.275
N11-C12	1.391
C12:N13	1.294
N13:C14	1.377
C14:N15	1.326
N15:N16	1.331
N16:C17	1.336
C17:N18	1.340
N18:C19	1.315
C19:S20	1.729
C9-N21	1.458
N21-O22	1.436
C8:N23	1.336
N23:C4	1.334
S20:C12	1.757
C19:C14	1.413

angle	value (degrees)
O1-N2-C3	110.7
N2-C3-C4	119.6
C3-C4-C5	122.8
C3-C4-N23	116.0
C5-C4-N23	121.2
C4-C5-N6	122.0
C5-N6-C7	116.5
N6-C7-C8	121.9
C7-C8-C9	122.1
C7-C8-N23	121.6
C9-C8-N23	116.3
C8-C9-C10	108.6
C8-C9-N21	107.8
C10-C9-N21	112.6

O/N=C\c1cncc([C@@H](/C=N/c2nc3nncnc3s2)NO)n1

bond	length (Å)
O1-N2	1.393
N2=C3	1.280
C3-C4	1.470
C4:C5	1.401
C5:N6	1.333
N6:C7	1.331
C7:C8	1.393
C8-C9	1.514
C9-C10	1.498
C10=N11	1.276
N11-C12	1.392
C12:N13	1.293
N13:C14	1.377
C14:N15	1.326
N15:N16	1.330
N16:C17	1.336
C17:N18	1.339
N18:C19	1.315
C19:S20	1.730
C9-N21	1.448
N21-O22	1.434
C8:N23	1.327
N23:C4	1.343
S20:C12	1.755
C19:C14	1.413

angle	value (degrees)
O1-N2-C3	113.4
N2-C3-C4	131.8
C3-C4-C5	126.7
C3-C4-N23	112.8
C5-C4-N23	120.5
C4-C5-N6	121.7
C5-N6-C7	117.1
N6-C7-C8	121.6
C7-C8-C9	122.8
C7-C8-N23	121.5
C9-C8-N23	115.8
C8-C9-C10	109.5
C8-C9-N21	112.2
C10-C9-N21	110.9

O/N=C\c1cncc([C@@H](/C=N\c2nc3nncnc3s2)NO)n1

bond	length (Å)
O1-N2	1.392
N2=C3	1.280
C3-C4	1.470
C4:C5	1.400
C5:N6	1.335
N6:C7	1.329
C7:C8	1.395
C8-C9	1.509
C9-C10	1.512
C10=N11	1.275
N11-C12	1.381
C12:N13	1.297
N13:C14	1.378
C14:N15	1.324
N15:N16	1.332
N16:C17	1.335
C17:N18	1.341
N18:C19	1.315
C19:S20	1.730
C9-N21	1.459
N21-O22	1.437
C8:N23	1.328
N23:C4	1.344
S20:C12	1.760
C19:C14	1.413

angle	value (degrees)
O1-N2-C3	113.3
N2-C3-C4	131.9
C3-C4-C5	126.8
C3-C4-N23	112.8
C5-C4-N23	120.3
C4-C5-N6	121.9
C5-N6-C7	117.2
N6-C7-C8	121.4
C7-C8-C9	122.4
C7-C8-N23	121.6
C9-C8-N23	116.0
C8-C9-C10	108.6
C8-C9-N21	107.7
C10-C9-N21	111.0

O/N=C/c1cncc(F)c1

bond	length (Å)
O1-N2	1.393
N2=C3	1.277
C3-C4	1.461
C4:C5	1.394
C5:N6	1.335
N6:C7	1.330
C7:C8	1.390
C8-F9	1.339
C8:C10	1.374
C10:C4	1.397

angle	value (degrees)
O1-N2-C3	110.6
N2-C3-C4	120.3
C3-C4-C5	119.2
C3-C4-C10	122.5
C5-C4-C10	118.3
C4-C5-N6	124.0
C5-N6-C7	117.6
N6-C7-C8	121.8
C7-C8-F9	118.8
C7-C8-C10	121.4
F9-C8-C10	119.9
C8-C10-C4	116.9